Computed reaction thermochemistry (isolated molecules, 298.15 K, from a machine-learned potential, ±2 kJ/mol)

reaction: reaction enthalpy (kJ/mol); Gibbs energy of reaction (kJ/mol)
CN(C)C=CC=CC=O + hydrogen peroxide, OO ⇌ CN(C)C=CC=CC(=O)O + water, O: -362.6; -356.9
CN(C)C=CC=CC=O + hydrogen bromide, Br ⇌ CN(C)C=CC(Br)CC=O: -29.6; 15.4
CN(C)C=CC=CC=O + hydrogen, [H][H] ⇌ CN(C)CCC=CC=O: -68.4; -30.8
CN(C)C=CC=CC=O + water, O ⇌ CN(C)CC(O)C=CC=O: 7.9; 56.3
2-ethylthiophene, CCc1cccs1 + chlorine, ClCl ⇌ ClCCc1cccs1 + hydrogen chloride, Cl: -119.5; -118.2
2-ethylthiophene, CCc1cccs1 + nitric acid, O[N+](=O)[O-] ⇌ CCc1sccc1[N+](=O)[O-] + water, O: -124.3; -116.5
2-ethylthiophene, CCc1cccs1 + chlorine, ClCl ⇌ CCc1sccc1Cl + hydrogen chloride, Cl: -120.9; -118.7
2-ethylthiophene, CCc1cccs1 + nitric acid, O[N+](=O)[O-] ⇌ CCc1cc([N+](=O)[O-])cs1 + water, O: -123.9; -118.3
C#CCNCC(C)=O + chlorine, ClCl ⇌ C#CCNCC(=O)CCl + hydrogen chloride, Cl: -100.5; -96.7
C#CCNCC(C)=O + hydrogen, [H][H] ⇌ C=CCNCC(C)=O: -172.2; -135.2
C#CCNCC(C)=O + hydroxylamine, NO ⇌ C#CCNCC(C)=NO + water, O: -43.3; -36.4
C#CCNCC(C)=O + methanol, CO ⇌ C#CCNCC(C)(O)OC: -45.8; 11.3
CC1(C=NO)CCC1S + hydrogen, [H][H] ⇌ CC1(CNO)CCC1S: -60.5; -21.1
CC1(C=NO)CCC1S + hydrogen, [H][H] ⇌ CCC(S)C(C)C=NO: -126.5; -96.7
CC1(C=NO)CCC1S + chlorine, ClCl ⇌ CC1(C=NO)CC(Cl)C1S + hydrogen chloride, Cl: -130.9; -129.3
CC1(C=NO)CCC1S + hydrogen, [H][H] ⇌ CC(S)C(C)(C)C=NO: -131.7; -100.2
C=COCCF + water, O ⇌ OCCOCCF: -27.0; 18.1
C=COCCF + hydrogen bromide, Br ⇌ FCCOCCBr: -51.9; -8.9
C=COCCF + hydrogen bromide, Br ⇌ CC(Br)OCCF: -83.1; -38.7
C=COCCF + hydrogen, [H][H] ⇌ CCOCCF: -114.6; -80.3
CCCOP(=O)(O)O + methane, C ⇌ propane, CCC + methyl phosphate, COP(=O)(O)O: 25.6; 17.6
CCCOP(=O)(O)O + chlorine, ClCl ⇌ O=P(O)(O)OCCCCl + hydrogen chloride, Cl: -117.9; -113.1
CCCOP(=O)(O)O + water, O ⇌ 1-propanol, CCCO + phosphoric acid, O=P(O)(O)O: 16.3; 12.6
CCCOP(=O)(O)O + chlorine, ClCl ⇌ CCC(Cl)OP(=O)(O)O + hydrogen chloride, Cl: -133.4; -128.1
SCC1CC1 + methane, C ⇌ methylcyclopropane, CC1CC1 + methanethiol, CS: 17.2; 9.2
SCC1CC1 + hydrogen, [H][H] ⇌ CC(C)CS: -157.1; -123.6
SCC1CC1 + chlorine, ClCl ⇌ SCC1(Cl)CC1 + hydrogen chloride, Cl: -124.2; -121.1
SCC1CC1 + hydrogen, [H][H] ⇌ CCCCS: -149.8; -118.5
NCS(=O)(=O)NCS + chlorine, ClCl ⇌ NCS(=O)(=O)NC(S)Cl + hydrogen chloride, Cl: -118.6; -115.6
NCS(=O)(=O)NCS + chlorine, ClCl ⇌ NC(Cl)S(=O)(=O)NCS + hydrogen chloride, Cl: -107.9; -106.3
O=C(C1CC1)C(F)(F)F + hydrogen, [H][H] ⇌ CCCC(=O)C(F)(F)F: -141.8; -110.6
O=C(C1CC1)C(F)(F)F + chlorine, ClCl ⇌ O=C(C(F)(F)F)C1(Cl)CC1 + hydrogen chloride, Cl: -96.8; -91.8
O=C(C1CC1)C(F)(F)F + methylamine, CN ⇌ CN=C(C1CC1)C(F)(F)F + water, O: -1.6; 5.0
O=C(C1CC1)C(F)(F)F + hydroxylamine, NO ⇌ ON=C(C1CC1)C(F)(F)F + water, O: -39.9; -31.0
C#CC(CCC#N)=NO + methane, C ⇌ propyne, C#CC + N#CCCC=NO: 15.6; 11.0
C#CC(CCC#N)=NO + water, O ⇌ C#CC(CCC(N)=O)=NO: -73.9; -23.3
C#CC(CCC#N)=NO + chlorine, ClCl ⇌ C#CC(=NO)C(Cl)CC#N + hydrogen chloride, Cl: -111.6; -107.6
C#CC(CCC#N)=NO + hydrogen, [H][H] ⇌ C=CC(CCC#N)=NO: -185.2; -146.3
O=C(Br)CCl + chlorine, ClCl ⇌ O=C(Br)C(Cl)Cl + hydrogen chloride, Cl: -91.6; -88.6
O=C(Br)CCl + methane, C ⇌ chloroethane, CCCl + O=CBr: 23.2; 15.8
O=C(Br)CCl + hydrogen chloride, Cl ⇌ O=C(Cl)CCl + hydrogen bromide, Br: 4.8; 4.9
O=C(Br)CCl + water, O ⇌ O=C(Br)CO + hydrogen chloride, Cl: 8.5; 8.7